**Computed heats of reaction (isolated molecules, 298.15 K, machine-learned potential, ±3 kJ/mol)**

reaction	reaction enthalpy (kJ/mol)
COC(=O)CN=C(C)OC + methane (C) -> CCN=C(C)OC + methyl formate (COC=O)	34.2